Computed reaction enthalpies from bond strengths (gas phase, 298.15 K, bond dissociation enthalpies in kJ/mol, ±2 kJ/mol)

N#Cc1ccc(C(=O)O)cc1 + S (hydrogen sulfide) -> O=C(O)S + N#Cc1ccccc1 (benzonitrile)
Broken: C-C in N#Cc1ccc(C(=O)O)cc1 443.7, S-H in S (hydrogen sulfide) 380.5
Formed: C-S in O=C(O)S 326.6, C-H in N#Cc1ccccc1 (benzonitrile) 473.4
ΔH = 824.2 - 800.0 = 24.2 kJ/mol

CC(C)=Cc1ccc(N)cc1 + F (hydrogen fluoride) -> CC(C)=CF + Nc1ccccc1 (aniline)
Broken: C-C in CC(C)=Cc1ccc(N)cc1 486.5, F-H in F (hydrogen fluoride) 570.3
Formed: C-F in CC(C)=CF 521.9, C-H in Nc1ccccc1 (aniline) 475.5
ΔH = 1056.8 - 997.4 = 59.4 kJ/mol

CCCCCCCc1ccccc1 + CCl (chloromethane) -> CCCCCC(C)Cc1ccccc1 + Cl (hydrogen chloride)
Broken: C-H in CCCCCCCc1ccccc1 415.3, C-Cl in CCl (chloromethane) 349.7
Formed: C-C in CCCCCC(C)Cc1ccccc1 370.7, H-Cl in Cl (hydrogen chloride) 431.1
ΔH = 765.0 - 801.8 = -36.8 kJ/mol

CC(=O)c1ccc(C2CC2)s1 + F (hydrogen fluoride) -> Fc1ccc(C2CC2)s1 + CC=O (acetaldehyde)
Broken: C-C in CC(=O)c1ccc(C2CC2)s1 436.3, F-H in F (hydrogen fluoride) 570.3
Formed: C-F in Fc1ccc(C2CC2)s1 518.4, C-H in CC=O (acetaldehyde) 372.9
ΔH = 1006.6 - 891.3 = 115.3 kJ/mol

CCCCCN(C)C + ClCl (chlorine) -> CN(C)CCCl + CCCCl
Broken: C-C in CCCCCN(C)C 370.2, Cl-Cl in ClCl (chlorine) 242.0
Formed: C-Cl in CN(C)CCCl 351.2, C-Cl in CCCCl 356.2
ΔH = 612.2 - 707.4 = -95.2 kJ/mol

N#CN1CCC(C=O)C1 + O (water) -> O=CO (formic acid) + N#CN1CCCC1
Broken: C-C in N#CN1CCC(C=O)C1 336.9, O-H in O (water) 496.4
Formed: C-O in O=CO (formic acid) 456.8, C-H in N#CN1CCCC1 410.7
ΔH = 833.3 - 867.5 = -34.2 kJ/mol